# Isomers, computed (gas phase, 298.15 K)

## C14H15F3 (±0.3 kcal/mol)

isomer,enthalpy above the lowest of these (kcal/mol)
CC/C=C(\c1ccc(C(F)(F)F)cc1)C1CC1,0.2
CC/C=C(/c1ccc(C(F)(F)F)cc1)C1CC1,0.0

## C7H7NO3 (±0.2 kcal/mol)

isomer,enthalpy above the lowest of these (kcal/mol)
N#C/C=C/[C@@H](C=O)CC(=O)O,0.4
N#C/C=C\[C@@H](C=O)CC(=O)O,0.0

## C11H13NO (±0.2 kcal/mol)

isomer,enthalpy above the lowest of these (kcal/mol)
CC(=O)c1cccc(/C=C/CN)c1,0.0
CC(=O)c1cccc(/C=C\CN)c1,1.5

## C8H10BrNO2 (±0.5 kcal/mol)

isomer,enthalpy above the lowest of these (kcal/mol)
Nc1ccc(CC(O)(O)Br)cc1,0.0
O[C@@H](Br)[C@@H](O)Cc1ccncc1,13.5
CN(CBr)C(=O)Cc1ccco1,22.7
CO[C@@](O)(Br)Cc1ccncc1,19.3
CN(Cc1ccco1)C(=O)CBr,26.4

## C9H16N2 (±0.2 kcal/mol)

isomer,enthalpy above the lowest of these (kcal/mol)
CN(C)[C@H]1C=C[C@H](CN)C=C1,0.0
CN(C)[C@H]1C=C[C@@H](CN)C=C1,0.2

## C11H13NO (±0.2 kcal/mol)

isomer,enthalpy above the lowest of these (kcal/mol)
C[C@@H]1CC[C@H](c2ccncc2)C1=O,0.5
C[C@@H]1CC[C@@H](c2ccncc2)C1=O,0.0

## C13H25FN4O2 (±0.3 kcal/mol)

isomer,enthalpy above the lowest of these (kcal/mol)
CN[C@@H]1NCC[C@]2(N(C)[C@@H]3COC[C@@H](F)[C@H]3NO)C[C@H]12,0.0
CN[C@@H]1NCC[C@@]2(N(C)[C@H]3COC[C@H](F)[C@H]3NO)C[C@@H]12,0.1

## C8H12O3 (±0.5 kcal/mol)

isomer,enthalpy above the lowest of these (kcal/mol)
CC(=O)[C@@H]1CCC[C@H]1C(=O)O,0.0
COC(=O)C1CCC(=O)CC1,8.4
C#CCCC(O)(O)CC(C)=O,47.4
C=CC/C(O)=C/C(=O)CCO,33.7
C#CC[C@@H](O)CC(=O)COC,72.8